## Calculated reaction thermochemistry (gas phase, 298.15 K, ±0.4 to 0.8 kcal/mol)

| reaction | heat of reaction (kcal/mol) |
| --- | --- |
| Cc1ccc(C#[N+][O-])cc1 + ClCl = Cc1ccc(C#[N+][O-])cc1Cl + Cl | -29.2 |
| Cc1ccc(C#[N+][O-])cc1 + ClCl = [O-][N+]#Cc1ccc(CCl)cc1 + Cl | -26.3 |
| Cc1ccc(C#[N+][O-])cc1 + O[N+](=O)[O-] = Cc1ccc(C#[N+][O-])c([N+](=O)[O-])c1 + O | -25.3 |
| Cc1ccc(C#[N+][O-])cc1 + ClCl = Cc1ccc(C#[N+][O-])c(Cl)c1 + Cl | -28.2 |
| N#CC#[N+][O-] + O = NC(=O)C#[N+][O-] | -21.0 |
| N#CC#[N+][O-] + C = C#N + CC#[N+][O-] | -1.1 |
| N#CC#[N+][O-] + C = C#[N+][O-] + CC#N | -4.4 |
| N#CCC#[N+][O-] + C = C#N + CCC#[N+][O-] | 1.0 |
| N#CCC#[N+][O-] + O = NC(=O)CC#[N+][O-] | -23.7 |
| N#CCC#[N+][O-] + C = CC#N + CC#[N+][O-] | -7.4 |
| N#CCC#[N+][O-] + ClCl = N#CC(Cl)C#[N+][O-] + Cl | -19.1 |
| O=C(O)CC#[N+][O-] + ClCl = O=C(O)C(Cl)C#[N+][O-] + Cl | -20.8 |
| O=C(O)CC#[N+][O-] + C = CCC#[N+][O-] + O=CO | 4.3 |
| O=C(O)CC#[N+][O-] + CO = COC(=O)CC#[N+][O-] + O | -5.8 |
| O=C(O)CC#[N+][O-] + CN = CNC(=O)CC#[N+][O-] + O | -9.9 |
| O=[N+]([O-])C#[N+][O-] + 3 [H][H] = NC#[N+][O-] + 2 O | -126.0 |
| O=[N+]([O-])c1ccc(C#[N+][O-])cc1 + ClCl = O=[N+]([O-])c1ccc(C#[N+][O-])cc1Cl + Cl | -21.3 |
| O=[N+]([O-])c1ccc(C#[N+][O-])cc1 + O[N+](=O)[O-] = O=[N+]([O-])c1ccc(C#[N+][O-])c([N+](=O)[O-])c1 + O | -19.3 |
| O=[N+]([O-])c1ccc(C#[N+][O-])cc1 + O[N+](=O)[O-] = O=[N+]([O-])c1ccc(C#[N+][O-])cc1[N+](=O)[O-] + O | -17.0 |
| O=[N+]([O-])c1ccc(C#[N+][O-])cc1 + ClCl = O=[N+]([O-])c1ccc(C#[N+][O-])c(Cl)c1 + Cl | -26.8 |
| [O-][N+]#CBr + Cl = [O-][N+]#CCl + Br | 3.6 |
| [O-][N+]#CC(F)(F)F + C = CC#[N+][O-] + FC(F)F | -7.6 |
| [O-][N+]#CC(F)(F)F + C = C#[N+][O-] + CC(F)(F)F | -11.1 |
| [O-][N+]#CC(F)F + C = CC#[N+][O-] + FCF | -3.3 |
| [O-][N+]#CC(F)F + ClCl = [O-][N+]#CC(F)(F)Cl + Cl | -26.1 |
| [O-][N+]#CC(F)F + C = C#[N+][O-] + CC(F)F | -6.1 |
| [O-][N+]#CC1CCC1 + [H][H] = CCC(C)C#[N+][O-] | -35.5 |
| [O-][N+]#CC1CCC1 + ClCl = [O-][N+]#CC1CCC1Cl + Cl | -30.6 |
| [O-][N+]#CC1CCC1 + C = C#[N+][O-] + CC1CCC1 | 7.6 |
| [O-][N+]#CC1CCC1 + ClCl = [O-][N+]#CC1CC(Cl)C1 + Cl | -30.3 |